Computed bonds broken and formed (gas phase, 298.15 K, bond dissociation enthalpies in kJ/mol, machine-learned potential, ±2 kJ/mol):

CS(=O)(=O)CC(O)CS + N (ammonia) -> CS(=O)(=O)CN + OCCS: ΔH 53.5 kJ/mol
  broken: C-C in CS(=O)(=O)CC(O)CS 375.2, N-H in N (ammonia) 448.6
  formed: C-N in CS(=O)(=O)CN 376.4, C-H in OCCS 393.9